Enthalpies of isomers, computed (gas phase, 298.15 K)

C16H24N2 (±1.2 kJ/mol)

| isomer | enthalpy above the lowest of these (kJ/mol) |
| --- | --- |
| Cc1cccc(C(C)C)c1/N=C/[C@@H]1CCCNC1 | 0 |
| Cc1cccc(C(C)C)c1/N=C\[C@@H]1CCCNC1 | 4 |

C11H10N6O (±3 kJ/mol)

| isomer | enthalpy above the lowest of these (kJ/mol) |
| --- | --- |
| Nc1cnc([C@@H](O)c2cc3[nH]cnc3cn2)cn1 | 0 |
| C#Cc1cnc(Oc2cnncn2)nc1N(C)C | 340 |
| C#Cc1ccnc(NC(=O)[C@@H](N)c2nnc[nH]2)c1 | 158 |
| O=C(Nc1cncnc1)Nc1cnc2c(n1)CC2 | 91 |
| CC(=O)Nc1cc(/N=N/c2ccccc2)nnn1 | 265 |
| O=C(NC1Cc2cnncc2C1)c1cnnnc1 | 293 |

C3H6N2O2 (±0.7 kJ/mol)

| isomer | enthalpy above the lowest of these (kJ/mol) |
| --- | --- |
| NC/C(C=O)=N/O | 14 |
| NC/C(C=O)=N\O | 0 |

C8H16N2O2 (±0.9 kJ/mol)

| isomer | enthalpy above the lowest of these (kJ/mol) |
| --- | --- |
| COC(=O)[C@@H](N)[C@H]1CN(C)[C@H]1C | 9 |
| COC(=O)[C@@H](N)[C@@H]1CN(C)[C@H]1C | 5 |
| COC(=O)[C@@H](N)[C@@H]1CN(C)[C@@H]1C | 5 |
| COC(=O)[C@@H](N)[C@H]1CN(C)[C@@H]1C | 0 |

C7H5N3O (±0.9 kJ/mol)

| isomer | enthalpy above the lowest of these (kJ/mol) |
| --- | --- |
| N#Cc1ncccc1/C=N\O | 10 |
| N#Cc1ncccc1/C=N/O | 0 |

C8H6F3N (±2 kJ/mol)

| isomer | enthalpy above the lowest of these (kJ/mol) |
| --- | --- |
| C=Cc1ccc(C(F)(F)F)cn1 | 0 |
| C=Cc1ccncc1C(F)(F)F | 14 |
| C#CCc1ccc(C(F)(F)F)[nH]1 | 126 |
| C=Cc1cnccc1C(F)(F)F | 16 |
| C=Cc1cc(C(F)(F)F)ccn1 | 1 |

C10H10FNO2S (±1 kJ/mol)

| isomer | enthalpy above the lowest of these (kJ/mol) |
| --- | --- |
| C[S@@](=O)[C@@](O)(C#N)Cc1ccc(F)cc1 | 0 |
| C[S@@](=O)[C@](O)(C#N)Cc1ccc(F)cc1 | 10 |

C13H13NOS (±1.1 kJ/mol)

| isomer | enthalpy above the lowest of these (kJ/mol) |
| --- | --- |
| C[S@@](=O)[C@@H]1C[C@@H]1/C=C/c1ccc(C#N)cc1 | 10 |
| C[S@@](=O)[C@@H]1C[C@@H]1/C=C\c1ccc(C#N)cc1 | 17 |
| C[S@@](=O)[C@@H]1C[C@H]1/C=C\c1ccc(C#N)cc1 | 9 |
| C[S@@](=O)[C@H]1C[C@@H]1/C=C/c1ccc(C#N)cc1 | 0 |